# Acidities of C=Cc1nccnc1NC(=O)C1CC2NCCCC2S1, computed (isolated molecules, 298.15 K, from a machine-learned potential, ±0.7 kcal/mol)

| ion formed | atom | deprotonation enthalpy (kcal/mol) |
| --- | --- | --- |
| C=Cc1nccnc1[N-]C(=O)C1CC2NCCCC2S1 | N | 335.5 |
| C=Cc1nccnc1NC(=O)[C-]1CC2NCCCC2S1 | C | 353.1 |
| C=Cc1nccnc1NC(=O)C1CC2[N-]CCCC2S1 | N | 375.0 |